Electron affinities of radicals (computed, gas phase, 298.15 K, ±2 kJ/mol)

radical	anion	electron affinity (kJ/mol)
[CH2]C(=O)ON1C=CC=CC1	[CH2-]C(=O)ON1C=CC=CC1	201